Computed positions (Å), displacements from the relaxed shape (Å), forces (meV/Å, ±9) and work on the way back, half of force times distance (meV), distorted molecules. Atoms in the order of the SMILES, hydrogens last

**CC(=O)C[C@@H](N)C(=O)O**

atom x y z dx dy dz Fx Fy Fz work
C1 -2.546 0.590 0.434 0.000 0.000 0.000 248 -393 246 0
C2 -1.159 0.532 -0.134 0.000 0.000 0.000 187 1419 -1753 0
O3 -0.613 1.507 -0.610 0.000 0.000 0.000 -168 1915 262 0
C4 -0.367 -0.652 -0.354 0.091 0.157 -0.271 -3243 -4908 7501 1549
C5 1.060 -0.679 -0.126 0.000 0.000 0.000 1548 1037 -1511 0
N6 1.644 -0.146 -1.353 0.000 0.000 0.000 1537 322 -482 0
C7 1.532 0.157 1.067 0.000 0.000 0.000 -243 146 275 0
O8 0.956 0.165 2.123 0.000 0.000 0.000 69 -24 -109 0
O9 2.656 0.835 0.846 0.000 0.000 0.000 -57 -110 -24 0
H10 -3.016 1.535 0.184 0.000 0.000 0.000 116 -10 -45 0
H11 -3.144 -0.245 0.071 0.000 0.000 0.000 11 -10 4 0
H12 -2.471 0.490 1.519 0.000 0.000 0.000 -52 1 -12 0
H13 -0.759 -1.333 0.823 0.000 0.000 0.000 755 1488 -2698 0
H14 -0.809 -1.402 -0.932 0.000 0.000 0.000 -327 -826 -1605 0
H15 1.494 -1.669 0.038 0.000 0.000 0.000 -423 -64 -39 0
H16 1.074 0.618 -1.693 0.000 0.000 0.000 17 -18 31 0
H17 1.711 -0.853 -2.070 0.000 0.000 0.000 15 31 23 0
H18 2.847 0.709 -0.104 0.000 0.000 0.000 11 5 -64 0

Sum of the work: 1549 meV. Energy above the relaxed shape: 1956 meV

**COC[C@@H](Cl)CCC#N**

atom x y z dx dy dz Fx Fy Fz work
C1 -2.883 0.168 -1.127 0.000 0.000 0.000 3 14 -32 0
O2 -1.503 0.273 -0.852 0.000 0.000 0.000 -158 -32 -23 0
C3 -1.249 0.221 0.531 0.000 0.000 0.000 922 1092 -267 0
C4 0.286 0.490 0.681 0.039 0.116 -0.045 -3025 -8572 2979 623
Cl5 0.551 0.393 2.494 0.000 0.000 0.000 96 441 -509 0
C6 1.033 -0.741 0.068 0.000 0.000 0.000 111 1394 -136 0
C7 2.547 -0.589 0.207 0.000 0.000 0.000 107 -147 -122 0
C8 3.024 0.653 -0.403 0.000 0.000 0.000 -8 -95 25 0
N9 3.364 1.646 -0.887 0.000 0.000 0.000 10 59 -24 0
H10 -3.002 0.222 -2.204 0.000 0.000 0.000 -13 -7 -5 0
H11 -3.282 -0.784 -0.765 0.000 0.000 0.000 -9 -15 3 0
H12 -3.440 0.983 -0.658 0.000 0.000 0.000 4 3 -2 0
H13 -1.773 1.026 1.055 0.000 0.000 0.000 -165 -19 -18 0
H14 -1.581 -0.735 0.954 0.000 0.000 0.000 416 30 51 0
H15 0.570 1.345 0.354 0.000 0.000 0.000 1845 5581 -2089 0
H16 0.755 -0.753 -0.985 0.000 0.000 0.000 55 -71 -65 0
H17 0.735 -1.694 0.507 0.000 0.000 0.000 -217 329 201 0
H18 3.054 -1.424 -0.276 0.000 0.000 0.000 36 13 16 0
H19 2.835 -0.586 1.257 0.000 0.000 0.000 -9 2 17 0

Sum of the work: 623 meV. Energy above the relaxed shape: 570 meV

**C#C/C=C/[C@@H](C=O)C(=O)O**

atom x y z dx dy dz Fx Fy Fz work
C1 0.571 -3.762 1.376 0.009 -0.053 -0.059 -2989 8480 -2549 163
C2 0.179 -2.562 1.036 0.086 0.109 0.001 5053 -15312 4884 615
C3 -0.410 -1.525 0.632 0.082 -0.063 0.067 -11159 445 -682 494
C4 0.251 -0.548 0.371 0.022 -0.171 0.115 2077 11311 -3887 1168
C5 -0.410 0.773 -0.164 -0.008 -0.129 0.053 1929 2054 -1474 179
C6 -0.222 2.086 0.893 0.008 0.129 0.019 16088 -9928 -9657 668
O7 -1.058 2.428 1.412 0.096 0.021 -0.084 -17655 8079 10413 1200
C8 0.367 1.383 -1.452 0.052 -0.004 0.003 -5381 -2058 893 134
O9 1.477 1.697 -1.618 -0.011 0.047 -0.126 2469 483 164 13
O10 -0.604 1.575 -2.494 -0.096 0.071 0.014 1664 -476 2183 81
H11 0.985 -4.614 1.726 -0.002 0.003 -0.060 1087 -2067 831 29
H12 -1.549 -1.294 0.504 0.021 0.151 0.046 1758 -1527 516 85
H13 1.266 -0.557 0.390 -0.040 -0.174 0.032 2914 254 155 78
H14 -1.505 0.796 -0.488 -0.041 0.023 -0.082 1471 -611 859 72
H15 0.809 2.305 1.227 -0.002 0.041 0.164 717 167 -823 65
H16 0.075 1.883 -3.078 0.046 0.063 0.168 -43 706 -1829 132

Sum of the work: 5177 meV. Energy above the relaxed shape: 4824 meV